# Bond lengths and angles, computed (gas phase, atoms numbered as in the SMILES, hydrogens last)

## CC(C)(C)c1cnc(/N=C/NCc2cccc(C(F)F)n2)nc1

| bond | length (Å) |
| --- | --- |
| C1-C2 | 1.533 |
| C2-C3 | 1.527 |
| C2-C4 | 1.533 |
| C2-C5 | 1.519 |
| C5:C6 | 1.391 |
| C6:N7 | 1.334 |
| N7:C8 | 1.336 |
| C8-N9 | 1.391 |
| N9=C10 | 1.286 |
| C10-N11 | 1.348 |
| N11-C12 | 1.453 |
| C12-C13 | 1.507 |
| C13:C14 | 1.393 |
| C14:C15 | 1.389 |
| C15:C16 | 1.388 |
| C16:C17 | 1.389 |
| C17-C18 | 1.501 |
| C18-F19 | 1.362 |
| C18-F20 | 1.358 |
| C17:N21 | 1.332 |
| C8:N22 | 1.343 |
| N22:C23 | 1.328 |
| C23:C5 | 1.395 |
| N21:C13 | 1.338 |
| C1-H24 | 1.090 |
| C1-H25 | 1.090 |
| C1-H26 | 1.091 |
| C3-H27 | 1.090 |
| C3-H28 | 1.090 |
| C3-H29 | 1.090 |
| C4-H30 | 1.091 |
| C4-H31 | 1.090 |
| C4-H32 | 1.090 |
| C6-H33 | 1.082 |
| C10-H34 | 1.088 |
| N11-H35 | 1.004 |
| C12-H36 | 1.087 |
| C12-H37 | 1.087 |
| C14-H38 | 1.080 |
| C15-H39 | 1.080 |
| C16-H40 | 1.080 |
| C18-H41 | 1.087 |
| C23-H42 | 1.085 |

| angle | value (degrees) |
| --- | --- |
| C1-C2-C3 | 108.6 |
| C1-C2-C4 | 109.3 |
| C1-C2-C5 | 109.3 |
| C3-C2-C4 | 108.5 |
| C3-C2-C5 | 111.6 |
| C4-C2-C5 | 109.5 |
| C2-C5-C6 | 124.5 |
| C2-C5-C23 | 121.4 |
| C6-C5-C23 | 114.0 |
| C5-C6-N7 | 123.9 |
| C6-N7-C8 | 116.5 |
| N7-C8-N9 | 114.9 |
| N7-C8-N22 | 125.2 |
| N9-C8-N22 | 119.9 |

## CC(C)(C)c1cnc(NC(=O)Nc2cc[nH]c2)nc1N

| bond | length (Å) |
| --- | --- |
| C1-C2 | 1.531 |
| C2-C3 | 1.535 |
| C2-C4 | 1.536 |
| C2-C5 | 1.526 |
| C5:C6 | 1.380 |
| C6:N7 | 1.343 |
| N7:C8 | 1.328 |
| C8-N9 | 1.374 |
| N9-C10 | 1.403 |
| C10=O11 | 1.219 |
| C10-N12 | 1.348 |
| N12-C13 | 1.398 |
| C13:C14 | 1.422 |
| C14:C15 | 1.373 |
| C15:N16 | 1.364 |
| N16:C17 | 1.375 |
| C8:N18 | 1.335 |
| N18:C19 | 1.330 |
| C19-N20 | 1.364 |
| C19:C5 | 1.423 |
| C17:C13 | 1.376 |
| C1-H21 | 1.090 |
| C1-H22 | 1.090 |
| C1-H23 | 1.090 |
| C3-H24 | 1.087 |
| C3-H25 | 1.091 |
| C3-H26 | 1.090 |
| C4-H27 | 1.091 |
| C4-H28 | 1.090 |
| C4-H29 | 1.089 |
| C6-H30 | 1.080 |
| N9-H31 | 1.006 |
| N12-H32 | 1.014 |
| C14-H33 | 1.076 |
| C15-H34 | 1.075 |
| N16-H35 | 1.001 |
| C17-H36 | 1.072 |
| N20-H37 | 1.000 |
| N20-H38 | 1.005 |

| angle | value (degrees) |
| --- | --- |
| C1-C2-C3 | 106.7 |
| C1-C2-C4 | 106.5 |
| C1-C2-C5 | 111.1 |
| C3-C2-C4 | 110.8 |
| C3-C2-C5 | 110.9 |
| C4-C2-C5 | 110.7 |
| C2-C5-C6 | 122.2 |
| C2-C5-C19 | 124.4 |
| C6-C5-C19 | 113.4 |
| C5-C6-N7 | 125.5 |
| C6-N7-C8 | 115.1 |
| N7-C8-N9 | 119.9 |
| N7-C8-N18 | 126.1 |
| N9-C8-N18 | 114.0 |